Vibrations, calculated (gas phase, harmonic)

**c1coc(-c2ccco2)c1 (2-(2-furyl)furan), C8H6O2**

Frequencies (harmonic, cm-1): 64, 117, 137, 315, 391, 458, 598, 608, 642, 698, 744, 744, 812, 824, 878, 880, 886, 897, 901, 952, 1021, 1028, 1087, 1102, 1110, 1188, 1201, 1249, 1269, 1321, 1404, 1448, 1490, 1556, 1587, 1691, 3264, 3264, 3277, 3278, 3296, 3296
Zero-point energy: 75.7 kcal/mol
Entropy at 298.15 K (vibrations below 60 cm^-1 counted as 60): 358.3 J/(mol K)
Rotational constants (GHz): 4.661, 0.885, 0.744

**c1csc(-c2ccc(-c3cccs3)o2)c1, C12H8OS2**

Frequencies (harmonic, cm-1): 21, 29, 65, 86, 128, 151, 224, 261, 313, 384, 410, 474, 486, 502, 574, 575, 650, 654, 658, 685, 704, 704, 763, 764, 791, 838, 844, 854, 864, 865, 904, 915, 915, 918, 1018, 1042, 1054, 1072, 1079, 1102, 1102, 1225, 1249, 1269, 1300, 1303, 1362, 1383, 1410, 1463, 1476, 1531, 1547, 1617, 1655, 3220, 3220, 3233, 3234, 3251, 3256, 3256, 3263
Zero-point energy: 103.2 kcal/mol
Entropy at 298.15 K (vibrations below 60 cm^-1 counted as 60): 464.9 J/(mol K)
Rotational constants (GHz): 1.652, 0.215, 0.190

**c1csc(-c2ccc(C3CC3)o2)c1, C11H10OS**

Frequencies (harmonic, cm-1): 26, 63, 82, 95, 161, 168, 285, 330, 385, 401, 454, 498, 576, 645, 654, 657, 693, 701, 763, 789, 794, 827, 838, 846, 864, 901, 910, 914, 918, 984, 1022, 1040, 1058, 1067, 1084, 1088, 1102, 1126, 1207, 1209, 1223, 1252, 1284, 1302, 1362, 1388, 1408, 1470, 1473, 1509, 1542, 1625, 1660, 3150, 3154, 3192, 3218, 3232, 3240, 3252, 3253, 3257, 3267
Zero-point energy: 112.9 kcal/mol
Entropy at 298.15 K (vibrations below 60 cm^-1 counted as 60): 442.5 J/(mol K)
Rotational constants (GHz): 1.774, 0.393, 0.330

**c1csc(-c2ccc([C@H]3CO3)o2)c1, C10H8O2S**

Frequencies (harmonic, cm-1): 28, 41, 87, 104, 151, 190, 259, 291, 405, 408, 496, 500, 576, 647, 657, 670, 694, 704, 764, 802, 843, 862, 865, 871, 893, 911, 916, 974, 1028, 1035, 1041, 1071, 1098, 1102, 1158, 1172, 1224, 1240, 1259, 1274, 1298, 1369, 1389, 1448, 1472, 1524, 1541, 1624, 1659, 3115, 3147, 3217, 3220, 3235, 3257, 3257, 3276
Zero-point energy: 97.7 kcal/mol
Entropy at 298.15 K (vibrations below 60 cm^-1 counted as 60): 439.7 J/(mol K)
Rotational constants (GHz): 2.483, 0.331, 0.297

**Brc1ccc(Br)s1, C4H2Br2S**

Frequencies (harmonic, cm-1): 90, 132, 242, 245, 265, 426, 475, 545, 660, 743, 801, 882, 971, 1012, 1080, 1233, 1334, 1455, 1563, 3229, 3241
Zero-point energy: 29.5 kcal/mol
Entropy at 298.15 K (vibrations below 60 cm^-1 counted as 60): 364.0 J/(mol K)
Rotational constants (GHz): 4.834, 0.338, 0.316